Bonds broken and formed, calculated (gas phase, 298.15 K, bond dissociation enthalpies in kJ/mol, ±2 kJ/mol)

CC(C)(C)N1CCN(O)CC1 + O → CO + CC(C)N1CCN(O)CC1
Broken: C-C in CC(C)(C)N1CCN(O)CC1 339, O-H in O 496
Formed: C-O in CO 384, C-H in CC(C)N1CCN(O)CC1 385
ΔH = 835 - 769 = 66 kJ/mol